**Molecules in contact (calculated, gas phase, best geometry found, against the relaxed molecules far apart, machine-learned potential, ±0.1 kcal/mol)**

| pair | binding energy (kcal/mol) |
| --- | --- |
| C/C(CCl)=N/O with c1ccncc1 (pyridine) | 10.3 |